Deprotonation enthalpies of CC(=O)CCCOO (computed, isolated molecules, 298.15 K, machine-learned potential, ±0.5 kcal/mol)

| ion formed | atom | deprotonation enthalpy (kcal/mol) |
| --- | --- | --- |
| CC(=O)[CH-]CCOO | C | 351.8 |
| [CH2-]C(=O)CCCOO | C | 355.8 |
| CC(=O)CCCO[O-] | O | 363.4 |